Bonds broken and formed (calculated, isolated molecules, 298.15 K, bond dissociation enthalpies in kcal/mol, ±0.5 kcal/mol)

O=C(O)CC(=O)C=CO + Cl (hydrogen chloride) → OC=CCl + O=CCC(=O)O; broken C-C in O=C(O)CC(=O)C=CO 108.5, Cl-H in Cl (hydrogen chloride) 103.0; formed C-Cl in OC=CCl 97.8, C-H in O=CCC(=O)O 90.2; ΔH 211.5 - 188.0 = 23.5 kcal/mol

C#CCC(=O)C=[N+]=[N-] + CCl (chloromethane) → C#CCC(C)=O ((2-oxopropyl)acetylene) + [N-]=[N+]=CCl; broken C-C in C#CCC(=O)C=[N+]=[N-] 88.9, C-Cl in CCl (chloromethane) 83.6; formed C-C in C#CCC(C)=O ((2-oxopropyl)acetylene) 85.8, C-Cl in [N-]=[N+]=CCl 73.4; ΔH 172.5 - 159.2 = 13.3 kcal/mol

C=CCC(=O)C=[N+]=[N-] + BrBr (bromine) → C=CBr + [N-]=[N+]=CC(=O)CBr; broken C-C in C=CCC(=O)C=[N+]=[N-] 94.3, Br-Br in BrBr (bromine) 46.0; formed C-Br in C=CBr 79.8, C-Br in [N-]=[N+]=CC(=O)CBr 63.5; ΔH 140.3 - 143.3 = -3.0 kcal/mol

CC(C)CC(=O)C=[N+]=[N-] + OO (hydrogen peroxide) → CC(C)O (2-propanol) + [N-]=[N+]=CC(=O)CO; broken C-C in CC(C)CC(=O)C=[N+]=[N-] 82.7, O-O in OO (hydrogen peroxide) 50.1; formed C-O in CC(C)O (2-propanol) 95.4, C-O in [N-]=[N+]=CC(=O)CO 89.2; ΔH 132.8 - 184.6 = -51.8 kcal/mol

CCCC(=O)C=[N+]=[N-] + OO (hydrogen peroxide) → [N-]=[N+]=CO + CCCC(=O)O; broken C-C in CCCC(=O)C=[N+]=[N-] 88.1, O-O in OO (hydrogen peroxide) 50.1; formed C-O in [N-]=[N+]=CO 84.5, C-O in CCCC(=O)O 109.4; ΔH 138.2 - 193.9 = -55.7 kcal/mol

COCC(=O)C=[N+]=[N-] + [H][H] (hydrogen) → CC(=O)C=[N+]=[N-] + CO (methanol); broken C-O in COCC(=O)C=[N+]=[N-] 77.8, H-H in [H][H] (hydrogen) 104.1; formed C-H in CC(=O)C=[N+]=[N-] 96.0, O-H in CO (methanol) 104.7; ΔH 181.9 - 200.7 = -18.8 kcal/mol